**Enthalpies of homolysis of CSc1c[nH]nn1 (computed, isolated molecules, 298.15 K, machine-learned potential, ±0.4 kcal/mol)**

| bond | radicals formed | enthalpy of homolysis (kcal/mol) |
| --- | --- | --- |
| C-S | [CH3] + [S]c1c[nH]nn1 | 67.4 |
| C-S | C[S] + [c]1c[nH]nn1 | 92.7 |
| N-H | CSC1=C[N]N=N1 + [H] | 94.0 |
| C-H | [CH2]Sc1c[nH]nn1 + [H] | 95.2 |
| C-H | CSc1[c][nH]nn1 + [H] | 122.1 |